# Conformers (calculated, isolated molecules, atoms numbered as in the SMILES, hydrogens last, machine-learned potential, ±0.4 kJ/mol)

## CN[C@H]1[C@@H]([Si](C)(C)C)N[C@]2(CO)CCNC[C@@]12N

{"conformer": "1", "shape": "C1-N2-C3-C4 151°; C3-C4-Si5-C6 67°; N9-C10-C11-O12 -59°; C10-C11-O12-H37 42°; C16-C17-N18-H45 -33°; N9 on C10 equatorial; C11 on C10 axial; N18 on C17 axial; C3 on C17 equatorial; hydrogen bond O12-H···N9 2.16 Å; hydrogen bond N18-H···N15 2.24 Å", "delta_e_kj_per_mol": 0.00}
{"conformer": "2", "shape": "C1-N2-C3-C4 164°; C3-C4-Si5-C6 71°; N9-C10-C11-O12 37°; C10-C11-O12-H37 59°; C16-C17-N18-H45 -33°; N9 on C10 equatorial; C11 on C10 axial; N18 on C17 axial; C3 on C17 equatorial; hydrogen bond O12-H···N2 1.80 Å; hydrogen bond N18-H···N15 2.18 Å", "delta_e_kj_per_mol": 16.55}
{"conformer": "3", "shape": "C1-N2-C3-C4 146°; C3-C4-Si5-C6 68°; N9-C10-C11-O12 -61°; C10-C11-O12-H37 -73°; C16-C17-N18-H45 82°; N9 on C10 equatorial; C11 on C10 axial; N18 on C17 axial; C3 on C17 equatorial", "delta_e_kj_per_mol": 18.97}
{"conformer": "4", "shape": "C1-N2-C3-C4 145°; C3-C4-Si5-C6 -169°; N9-C10-C11-O12 157°; C10-C11-O12-H37 33°; C16-C17-N18-H45 57°; hydrogen bond N2-H···O12 2.16 Å; hydrogen bond O12-H···N15 1.82 Å", "delta_e_kj_per_mol": 19.20}
{"conformer": "5", "shape": "C1-N2-C3-C4 89°; C3-C4-Si5-C6 167°; N9-C10-C11-O12 -54°; C10-C11-O12-H37 -75°; C16-C17-N18-H45 83°; N9 on C10 equatorial; C11 on C10 axial; N18 on C17 axial; C3 on C17 equatorial", "delta_e_kj_per_mol": 21.50}

## CC[N@]1C[C@H]1Oc1ccccc1

{"conformer": "1", "shape": "C1-C2-N3-C4 -86°; C4-C5-O6-C7 152°; C5-O6-C7-C8 174°", "delta_e_kj_per_mol": 0.00}
{"conformer": "2", "shape": "C1-C2-N3-C4 155°; C4-C5-O6-C7 -89°; C5-O6-C7-C8 -174°", "delta_e_kj_per_mol": 4.48}
{"conformer": "3", "shape": "C1-C2-N3-C4 -86°; C4-C5-O6-C7 -87°; C5-O6-C7-C8 -176°", "delta_e_kj_per_mol": 4.78}
{"conformer": "4", "shape": "C1-C2-N3-C4 158°; C4-C5-O6-C7 154°; C5-O6-C7-C8 -70°", "delta_e_kj_per_mol": 5.31}
{"conformer": "5", "shape": "C1-C2-N3-C4 159°; C4-C5-O6-C7 155°; C5-O6-C7-C8 -60°", "delta_e_kj_per_mol": 5.36}

## CC[N@]1C[C@@H]1Oc1ccccc1

{"conformer": "1", "shape": "C1-C2-N3-C4 -85°; C4-C5-O6-C7 -156°; C5-O6-C7-C8 12°", "delta_e_kj_per_mol": 0.00}
{"conformer": "2", "shape": "C1-C2-N3-C4 170°; C4-C5-O6-C7 -163°; C5-O6-C7-C8 -174°", "delta_e_kj_per_mol": 3.18}
{"conformer": "3", "shape": "C1-C2-N3-C4 -87°; C4-C5-O6-C7 87°; C5-O6-C7-C8 176°", "delta_e_kj_per_mol": 6.43}
{"conformer": "4", "shape": "C1-C2-N3-C4 -88°; C4-C5-O6-C7 91°; C5-O6-C7-C8 171°", "delta_e_kj_per_mol": 6.47}

## C=CC(C=C)S/C=C/COC

{"conformer": "1", "shape": "C1-C2-C3-C4 7°; C2-C3-C4-C5 -124°; C2-C3-S6-C7 169°; C3-S6-C7-C8 -150°; C7-C8-C9-O10 -125°", "delta_e_kj_per_mol": 0.00}
{"conformer": "2", "shape": "C1-C2-C3-C4 -7°; C2-C3-C4-C5 125°; C2-C3-S6-C7 -169°; C3-S6-C7-C8 144°; C7-C8-C9-O10 125°", "delta_e_kj_per_mol": 1.48}
{"conformer": "3", "shape": "C1-C2-C3-C4 -6°; C2-C3-C4-C5 124°; C2-C3-S6-C7 -166°; C3-S6-C7-C8 -178°; C7-C8-C9-O10 0°", "delta_e_kj_per_mol": 2.99}
{"conformer": "4", "shape": "C1-C2-C3-C4 -3°; C2-C3-C4-C5 116°; C2-C3-S6-C7 54°; C3-S6-C7-C8 -142°; C7-C8-C9-O10 -118°", "delta_e_kj_per_mol": 3.90}
{"conformer": "5", "shape": "C1-C2-C3-C4 1°; C2-C3-C4-C5 -117°; C2-C3-S6-C7 -61°; C3-S6-C7-C8 -142°; C7-C8-C9-O10 121°", "delta_e_kj_per_mol": 4.09}

## C[C@]12CCC[C@H](Br)[C@@]1(/N=N/c1nccnn1)[C@@H](C(F)(F)F)CCC2

{"conformer": "1", "shape": "C6-C8-N9-N10 154°; N9-N10-C11-N12 132°; C8-C17-C18-F19 -38°; C1 on C2 equatorial; C24 on C2 axial; Br7 on C6 equatorial; N9 on C8 axial; C17 on C8 equatorial; C1 on C2 axial; C3 on C2 equatorial; C6 on C8 axial; N9 on C8 equatorial; C18 on C17 equatorial", "delta_e_kj_per_mol": 0.00}
{"conformer": "2", "shape": "C6-C8-N9-N10 155°; N9-N10-C11-N12 48°; C8-C17-C18-F19 88°; C1 on C2 equatorial; C24 on C2 axial; Br7 on C6 equatorial; N9 on C8 axial; C17 on C8 equatorial; C1 on C2 axial; C3 on C2 equatorial; C6 on C8 axial; N9 on C8 equatorial; C18 on C17 equatorial", "delta_e_kj_per_mol": 2.99}
{"conformer": "3", "shape": "C6-C8-N9-N10 -20°; N9-N10-C11-N12 -132°; C8-C17-C18-F19 88°; C1 on C2 equatorial; C24 on C2 axial; Br7 on C6 equatorial; N9 on C8 axial; C17 on C8 equatorial; C1 on C2 axial; C3 on C2 equatorial; C6 on C8 axial; N9 on C8 equatorial; C18 on C17 equatorial", "delta_e_kj_per_mol": 5.60}
{"conformer": "4", "shape": "C6-C8-N9-N10 -22°; N9-N10-C11-N12 43°; C8-C17-C18-F19 -37°; C1 on C2 equatorial; C24 on C2 axial; Br7 on C6 equatorial; N9 on C8 axial; C17 on C8 equatorial; C1 on C2 axial; C3 on C2 equatorial; C6 on C8 axial; N9 on C8 equatorial; C18 on C17 equatorial", "delta_e_kj_per_mol": 8.74}

## C=CCC[C@H](N=O)c1ccc(Cl)cc1

{"conformer": "1", "shape": "C1-C2-C3-C4 -122°; C2-C3-C4-C5 62°; C3-C4-C5-N6 178°; C4-C5-N6-O7 108°; C4-C5-C8-C9 -119°", "delta_e_kj_per_mol": 0.00}
{"conformer": "2", "shape": "C1-C2-C3-C4 -121°; C2-C3-C4-C5 62°; C3-C4-C5-N6 -176°; C4-C5-N6-O7 -11°; C4-C5-C8-C9 60°", "delta_e_kj_per_mol": 2.71}
{"conformer": "3", "shape": "C1-C2-C3-C4 117°; C2-C3-C4-C5 -68°; C3-C4-C5-N6 -71°; C4-C5-N6-O7 116°; C4-C5-C8-C9 -121°", "delta_e_kj_per_mol": 3.04}
{"conformer": "4", "shape": "C1-C2-C3-C4 -120°; C2-C3-C4-C5 -179°; C3-C4-C5-N6 -68°; C4-C5-N6-O7 119°; C4-C5-C8-C9 57°", "delta_e_kj_per_mol": 4.55}
{"conformer": "5", "shape": "C1-C2-C3-C4 115°; C2-C3-C4-C5 178°; C3-C4-C5-N6 -68°; C4-C5-N6-O7 119°; C4-C5-C8-C9 -122°", "delta_e_kj_per_mol": 4.60}